# Computed geometry (gas phase, Å, at the energy minimum)

## CC(=O)[C@H]1N[C@@H]1c1ccc(N)cc1, C10H12N2O

25
C10H12N2O
C -0.26 1.47 -2.37
H -0.87 2.14 -0.44
H 0.12 1.39 -4.92
H -1.78 -1.46 2.24
C -0.58 0.02 -0.46
H -0.27 2.46 -2.80
H -1.51 0.63 1.42
C -0.22 -1.07 -1.26
N -1.11 -1.50 1.47
H -0.23 -2.06 -0.83
N 0.50 0.57 -4.49
C -0.91 -0.15 0.97
C 0.07 -0.25 3.31
C 0.12 -0.89 -2.59
C 1.39 0.20 3.87
H 1.25 0.63 4.86
C 0.10 0.38 -3.17
H 0.36 -0.24 -5.08
H 2.07 -0.65 3.94
C -0.59 1.28 -1.04
C 0.08 -0.78 1.92
O -0.97 -0.18 3.93
H 0.39 -1.75 -3.20
H 1.02 -1.12 1.51
H 1.85 0.93 3.20

Rotational constants (GHz): 2.336, 0.347, 0.335

## C[C@]1(CN)SCN[C@@H]1CO, C6H14N2OS

24
C6H14N2OS
C 0.64 0.39 -0.39
H -0.08 -2.62 1.10
C -0.77 -0.21 -0.13
N 0.20 -2.49 0.14
H -0.61 -1.74 -1.62
C 0.65 1.90 -0.60
H 1.17 -0.21 2.79
H 1.69 -0.92 0.71
C -1.89 0.52 -0.87
H -1.94 1.56 -0.57
N 1.51 0.08 0.75
C 0.78 0.37 1.96
H 2.48 1.81 -0.07
O 1.98 2.36 -0.68
H -1.72 0.46 -1.95
H -1.83 -2.06 -0.39
H 1.07 -0.08 -1.27
H 0.15 2.16 -1.53
H 0.83 1.43 2.20
H 0.11 2.39 0.22
H -2.85 0.05 -0.65
C -0.81 -1.69 -0.55
H 0.25 -3.41 -0.28
S -1.00 -0.06 1.68

Rotational constants (GHz): 1.509, 0.940, 0.888

## NS(=O)(=O)[C@H]1N[C@H]2CCC[C@H]2N[C@H]2CCCN[C@H]12, C11H22N4O2S

40
C11H22N4O2S
C 0.22 0.03 -1.43
C 0.11 1.97 0.06
H 1.19 1.81 2.75
H 0.92 -0.18 1.52
H -1.09 -2.96 -0.92
C -0.00 -2.60 -2.62
H 0.79 4.04 -0.26
H -0.62 4.07 1.77
N -0.77 -2.17 -1.46
H 1.01 4.25 2.41
C 0.35 3.58 1.86
H 1.95 2.97 0.55
H 0.95 -3.08 -2.32
C 0.29 -1.41 -3.50
H 0.91 -1.70 -4.35
H -1.76 -0.66 0.50
C -0.73 -0.98 0.69
H 1.12 0.58 -3.30
C -0.00 -1.25 -0.62
C 0.99 -0.32 -2.70
O 0.46 -2.86 2.03
C 0.89 3.23 0.47
C 0.20 2.21 2.50
H -1.13 -1.51 3.65
S -0.87 -2.49 1.67
H -0.59 -3.35 -3.16
H -1.49 1.43 1.43
H 1.00 -1.65 -0.36
H -0.77 0.40 -1.72
N -0.08 -0.06 1.59
O -1.72 -3.45 1.03
H 1.54 1.57 -1.32
H -0.76 2.26 -0.55
H 1.99 -0.66 -2.40
N 0.96 1.05 -0.68
H -0.65 -1.02 -3.89
N -1.72 -1.94 2.96
C -0.40 1.34 1.39
H -0.40 2.20 3.41
H -2.29 -2.69 3.33

Rotational constants (GHz): 0.466, 0.359, 0.218